## Calculated bond lengths and angles of C=CC[C@@]1(OC)S[C@@H](C(F)(F)F)[C@](C)(Br)C[C@@H]1S(C)(=O)=O (isolated molecules, atoms numbered as in the SMILES, hydrogens last)

bond,length (Å)
C1=C2,1.332
C2-C3,1.499
C3-C4,1.541
C4-O5,1.408
O5-C6,1.422
C4-S7,1.839
S7-C8,1.825
C8-C9,1.529
C9-F10,1.338
C9-F11,1.329
C9-F12,1.337
C8-C13,1.535
C13-C14,1.519
C13-Br15,1.982
C13-C16,1.532
C16-C17,1.531
C17-S18,1.813
S18-C19,1.765
S18=O20,1.435
S18=O21,1.435
C17-C4,1.532

angle,value (degrees)
C1-C2-C3,123.5
C2-C3-C4,114.9
C3-C4-O5,112.4
C3-C4-S7,103.8
C3-C4-C17,115.9
O5-C4-S7,112.3
O5-C4-C17,105.6
S7-C4-C17,107.0
C4-O5-C6,116.5
C4-S7-C8,100.1
S7-C8-C9,104.8
S7-C8-C13,110.2
C9-C8-C13,117.8
C8-C9-F10,109.6